Calculated conformers (isolated molecules, atoms numbered as in the SMILES, hydrogens last, machine-learned potential, ±0.004 eV):

**C=CNC(=O)Nc1ccc(OC)cc1**

conformer: shape, relative energy (eV)
1: C1-C2-N3-C4 -176°; C2-N3-C4-O5 1°; N3-C4-N6-C7 -6°; C4-N6-C7-C8 71°; C9-C10-O11-C12 0°, 0.000
2: C1-C2-N3-C4 -178°; C2-N3-C4-O5 1°; N3-C4-N6-C7 -7°; C4-N6-C7-C8 72°; C9-C10-O11-C12 -179°, 0.000
3: C1-C2-N3-C4 -180°; C2-N3-C4-O5 0°; N3-C4-N6-C7 -180°; C4-N6-C7-C8 -1°; C9-C10-O11-C12 0°, 0.036
4: C1-C2-N3-C4 179°; C2-N3-C4-O5 1°; N3-C4-N6-C7 -180°; C4-N6-C7-C8 -1°; C9-C10-O11-C12 180°, 0.050
5: C1-C2-N3-C4 -173°; C2-N3-C4-O5 -165°; N3-C4-N6-C7 -177°; C4-N6-C7-C8 5°; C9-C10-O11-C12 1°, 0.097

**C=CNC(=O)Nc1ccccc1**

1: C1-C2-N3-C4 176°; C2-N3-C4-O5 -1°; N3-C4-N6-C7 2°; C4-N6-C7-C8 -56°, 0.000
2: C1-C2-N3-C4 -180°; C2-N3-C4-O5 0°; N3-C4-N6-C7 -179°; C4-N6-C7-C8 179°, 0.010
3: C1-C2-N3-C4 173°; C2-N3-C4-O5 164°; N3-C4-N6-C7 177°; C4-N6-C7-C8 -8°, 0.072
4: C1-C2-N3-C4 -20°; C2-N3-C4-O5 167°; N3-C4-N6-C7 -178°; C4-N6-C7-C8 -13°, 0.091
5: C1-C2-N3-C4 3°; C2-N3-C4-O5 0°; N3-C4-N6-C7 180°; C4-N6-C7-C8 -166°, 0.121

**C=CNC(=O)Nc1cccs1**

1: C1-C2-N3-C4 -179°; C2-N3-C4-O5 0°; N3-C4-N6-C7 -10°; C4-N6-C7-C8 88°, 0.000
2: C1-C2-N3-C4 180°; C2-N3-C4-O5 0°; N3-C4-N6-C7 180°; C4-N6-C7-C8 -180°, 0.063
3: C1-C2-N3-C4 -179°; C2-N3-C4-O5 0°; N3-C4-N6-C7 -180°; C4-N6-C7-C8 0°, 0.105
4: C1-C2-N3-C4 170°; C2-N3-C4-O5 167°; N3-C4-N6-C7 179°; C4-N6-C7-C8 179°, 0.122
5: C1-C2-N3-C4 180°; C2-N3-C4-O5 180°; N3-C4-N6-C7 180°; C4-N6-C7-C8 0°, 0.176

19
C=CNC(=O)Nc1cccs1 conformer 1, 0.000 eV
C -2.898 1.582 -0.888
C -2.501 0.314 -1.000
N -1.268 -0.152 -0.556
C -0.897 -1.461 -0.708
O -1.591 -2.309 -1.230
N 0.353 -1.768 -0.193
C 1.288 -0.830 0.264
C 1.394 -0.315 1.527
C 2.432 0.648 1.639
C 3.095 0.841 0.460
S 2.460 -0.125 -0.799
H -2.271 2.340 -0.439
H -3.868 1.874 -1.252
H -3.109 -0.457 -1.447
H -0.633 0.485 -0.107
H 0.656 -2.698 -0.427
H 0.750 -0.631 2.333
H 2.681 1.165 2.552
H 3.927 1.498 0.271

19
C=CNC(=O)Nc1cccs1 conformer 2, 0.063 eV
C -3.106 -2.504 -1.940
C -2.457 -1.926 -0.929
N -1.338 -1.114 -1.088
C -0.708 -0.537 -0.009
O -1.071 -0.694 1.139
N 0.372 0.236 -0.346
C 1.166 0.923 0.572
C 2.245 1.696 0.238
C 2.861 2.275 1.381
C 2.235 1.926 2.540
S 0.889 0.890 2.272
H -2.798 -2.378 -2.969
H -3.967 -3.120 -1.740
H -2.750 -2.041 0.103
H -1.002 -0.941 -2.018
H 0.637 0.330 -1.310
H 2.579 1.843 -0.778
H 3.726 2.918 1.336
H 2.486 2.217 3.545

19
C=CNC(=O)Nc1cccs1 conformer 3, 0.105 eV
C -3.136 1.396 -2.752
C -2.090 0.697 -2.311
N -1.549 0.827 -1.037
C -0.458 0.084 -0.637
O 0.093 -0.722 -1.355
N -0.066 0.354 0.655
C 1.010 -0.258 1.300
C 1.883 -1.209 0.856
C 2.841 -1.548 1.857
C 2.680 -0.860 3.020
S 1.349 0.225 2.924
H -3.499 1.239 -3.754
H -3.642 2.126 -2.135
H -1.574 -0.035 -2.913
H -1.966 1.490 -0.408
H -0.587 1.029 1.184
H 1.836 -1.635 -0.130
H 3.620 -2.279 1.709
H 3.254 -0.921 3.928

19
C=CNC(=O)Nc1cccs1 conformer 4, 0.122 eV
C 3.604 0.985 -1.716
C 2.464 0.483 -1.240
N 2.293 0.017 0.059
C 1.119 -0.344 0.684
O 1.119 -0.946 1.740
N -0.030 0.026 0.038
C -1.313 -0.259 0.509
C -2.467 0.125 -0.119
C -3.625 -0.310 0.580
C -3.317 -1.010 1.708
S -1.621 -1.148 1.952
H 3.667 1.276 -2.751
H 4.482 1.095 -1.097
H 1.605 0.369 -1.886
H 3.108 -0.174 0.617
H 0.021 0.695 -0.708
H -2.483 0.688 -1.040
H -4.634 -0.112 0.253
H -3.991 -1.458 2.418

**C=CNC(=O)Nc1ccncc1**

1: C1-C2-N3-C4 -180°; C2-N3-C4-O5 0°; N3-C4-N6-C7 -180°; C4-N6-C7-C8 0°, 0.000
2: C1-C2-N3-C4 -174°; C2-N3-C4-O5 2°; N3-C4-N6-C7 9°; C4-N6-C7-C8 -148°, 0.043
3: C1-C2-N3-C4 168°; C2-N3-C4-O5 167°; N3-C4-N6-C7 176°; C4-N6-C7-C8 -8°, 0.064
4: C1-C2-N3-C4 -24°; C2-N3-C4-O5 168°; N3-C4-N6-C7 180°; C4-N6-C7-C8 172°, 0.082
5: C1-C2-N3-C4 0°; C2-N3-C4-O5 2°; N3-C4-N6-C7 179°; C4-N6-C7-C8 -173°, 0.105